# Geometry (calculated, gas phase, Å, at the energy minimum)

56
C19H32N4S
H 4.2425 -0.8072 0.2710
H 1.3284 -3.0084 5.8262
H -3.7056 -1.1000 -2.6784
H -0.3374 2.7343 -2.6055
H -1.2424 2.3569 0.5606
H -4.2037 1.1127 -2.2152
C 1.1262 -0.8984 2.5623
H -2.5804 2.2800 -3.4420
H 0.5305 0.7469 -3.4101
H 3.7654 -0.4174 1.9235
C -2.9328 -0.6560 -2.0521
C -1.0775 2.2783 -1.9447
C 0.1470 -0.8836 3.5633
C -1.5661 0.3521 -3.6097
C -0.6311 -1.4085 5.7966
H 1.7461 -3.0415 4.1213
H -0.9251 -0.7118 -2.0192
C 1.4567 -2.3888 4.9432
C -0.5769 1.5640 0.2018
H 0.8670 1.7114 -5.6845
N 0.2011 -1.7284 4.6547
H 2.2737 -1.6810 5.1275
C 3.4298 -0.8779 0.9934
C 1.7854 -0.9509 -0.8412
H 1.0018 -0.4256 -1.3753
C -2.1249 1.5374 -2.7840
H 1.4286 -1.9451 -0.5687
H -0.8040 1.3500 -6.1074
C 2.6621 1.2455 0.0288
H 2.9976 1.7881 0.9138
H 1.8764 1.8153 -0.4550
H -0.4475 2.5711 -4.8920
H 3.2486 -1.9385 1.1703
C -0.8831 0.0524 3.3970
H -0.3891 -0.4335 6.2355
H -1.6411 0.2014 4.1521
S -2.9736 -1.4654 -0.4372
H -1.6818 -1.4070 5.5137
H -1.5798 3.0855 -1.3947
H 1.9800 -1.5395 2.6903
C -0.1816 0.5221 -4.2060
H 2.6449 -1.0660 -1.5048
H -2.8227 -2.7125 -0.8989
H 3.5025 1.1761 -0.6636
C -0.0998 0.7145 1.3152
C 2.2034 -0.1674 0.4085
C -0.1383 1.6006 -5.2808
C -3.1923 0.8644 -1.8981
H -3.0913 1.1750 -0.8568
N -1.6470 -0.8176 -2.7272
H 0.1172 -0.4359 -4.6341
C 1.0464 -0.1107 1.4164
H -0.4931 -2.1752 6.5534
N -0.3787 1.3815 -1.0408
N -0.9890 0.8091 2.3184
H -2.2714 0.1735 -4.4309
SMILES: CC[C@H]1N[C@@H](S)C[C@H]1C/N=C/c1ncc(N(C)C)cc1C(C)(C)C

18
C5H8N2O2S
O -0.6326 1.2998 -2.4103
H -2.1293 0.8380 -0.0150
C -0.3457 0.1204 0.9593
C -0.4487 1.1461 -1.2305
H 0.8685 -1.7349 -0.8804
C -1.2436 0.2584 -0.2799
H -0.1985 -2.0148 1.1767
C 0.4790 -1.1661 1.0440
H 2.1671 -1.8417 0.1040
S -1.7880 -1.2828 -1.0589
H -0.9110 0.2411 1.8820
O 1.4119 1.6752 1.6407
H 1.0949 -1.0894 1.9387
H 1.1263 2.4784 -0.8417
N 0.4880 1.7989 -0.4606
N 1.3542 -1.2860 -0.1155
C 0.6289 1.2826 0.8167
H -1.9211 -0.7233 -2.2694
SMILES: NC[C@H]1C(=O)NC(=O)[C@H]1S

18
C5H8N2O2S
O 0.6603 2.1180 -1.2604
C 0.7985 1.1284 -0.5864
C -1.4228 0.0324 -0.9960
H -0.4642 -0.8601 1.2415
H -1.7821 1.8317 -0.1054
H 0.5104 -0.7024 -1.5928
N 1.6706 1.0008 0.4774
H -2.9903 0.7663 0.0993
H 1.2013 -2.9346 1.4935
C 1.5371 -0.1821 1.1848
N -1.9852 0.8560 0.0701
S 0.7846 -2.6758 0.2481
H 2.3040 1.7334 0.7553
H -1.9231 -0.9355 -0.9922
H -1.5402 0.4664 -1.9915
C 0.3808 -0.9430 0.5572
C 0.0598 -0.1932 -0.7362
O 2.2003 -0.5068 2.1337
SMILES: NC[C@H]1C(=O)NC(=O)[C@@H]1S